Calculated positions (Å), a relaxed molecule. Atoms in no particular order

{"atoms": ["C", "H", "C", "H", "H", "H", "H", "C", "C", "C", "H", "H", "C", "C", "H", "H", "H", "C", "H", "H", "H", "H", "H", "H", "H", "H", "C", "C", "H", "H", "H", "C", "H"],
 "positions": [[-1.45, 1.55, 1.71], [1.67, 0.24, 2.33], [0.03, 1.35, 1.44], [-1.47, -0.46, -0.1], [1.65, -2.11, -2.56], [0.09, 1.31, -2.09], [-1.25, -1.2, -3.06], [0.32, 0.78, 0.06], [1.31, -1.2, -2.07], [-1.04, -1.97, -2.31], [0.35, 3.41, 0.82], [0.11, -0.58, 2.41], [0.27, -2.56, -0.27], [0.6, 0.39, 2.48], [2.11, -0.87, -1.4], [-1.9, 2.25, 1.0], [-1.59, 1.98, 2.71], [-0.54, -0.25, -0.61], [0.62, -3.48, -0.74], [-0.64, -2.78, 0.29], [0.6, 3.13, 2.55], [1.38, 0.67, -0.12], [-0.7, -2.87, -2.82], [-2.0, 0.61, 1.67], [0.46, 0.78, 3.49], [-1.98, -2.2, -1.8], [-0.47, 1.15, -1.17], [0.02, -1.47, -1.32], [1.18, -0.44, -2.84], [1.03, -2.23, 0.44], [-1.34, 1.77, -1.07], [0.74, 2.7, 1.55], [1.81, 2.59, 1.38]]}

Bonds of each atom but hydrogen, with their lengths:
C1: C3 1.52, H16 1.09, H17 1.10, H24 1.09
C3: C1 1.52, C8 1.52, C14 1.53, C32 1.53
C8: C3 1.52, C18 1.50, H22 1.08, C27 1.51
C9: H5 1.09, H15 1.09, C28 1.52, H29 1.09
C10: H7 1.10, H23 1.09, H26 1.09, C28 1.53
C13: H19 1.09, H20 1.09, C28 1.53, H30 1.09
C14: H2 1.09, C3 1.53, H12 1.09, H25 1.09
C18: H4 1.08, C8 1.50, C27 1.51, C28 1.52
C27: H6 1.09, C8 1.51, C18 1.51, H31 1.07
C28: C9 1.52, C10 1.53, C13 1.53, C18 1.52
C32: C3 1.53, H11 1.09, H21 1.10, H33 1.09

SMILES: CC(C)(C)[C@@H]1C[C@H]1C(C)(C)C

Atoms in the order of the SMILES: C1, C3, C32, C14, C8, C27, C18, C28, C9, C13, C10